Computed bonds broken and formed (isolated molecules, 298.15 K, bond dissociation enthalpies in kJ/mol, ±2 kJ/mol):

O=COCCCF + OO -> O=COO + OCCCF: ΔH 0.4 kJ/mol
  broken: O-C in O=COCCCF 385.9, O-O in OO 209.5
  formed: O-O in O=COO 198.5, C-O in OCCCF 396.5

O=COCCS + [H][H] -> OCCS + C=O: ΔH 39.0 kJ/mol
  broken: O-C in O=COCCS 417.3, H-H in [H][H] 435.4
  formed: O-H in OCCS 445.2, C-H in C=O 368.5

O=COCC[N+](=O)[O-] + Cl -> O=[N+]([O-])CCCl + O=CO: ΔH -4.8 kJ/mol
  broken: C-O in O=COCC[N+](=O)[O-] 382.1, Cl-H in Cl 431.1
  formed: C-Cl in O=[N+]([O-])CCCl 349.4, O-H in O=CO 468.6